Calculated deprotonation enthalpy by substituent (isolated molecules, 298.15 K, machine-learned potential, ±0.6 kcal/mol)

substituent: molecule | product | deprotonation enthalpy (kcal/mol)
carbamoyl: C=CCC(O)CC(N)=O | C=CCC([O-])CC(N)=O | 353.5
methylsulfonyl: C=CCC(O)CS(C)(=O)=O | C=CCC([O-])CS(C)(=O)=O | 353.6
cyano: C=CCC(O)CC#N | C=CCC([O-])CC#N | 358.0
acetamido: C=CCC(O)CNC(C)=O | C=CCC([O-])CNC(C)=O | 359.0
chloro: C=CCC(O)CCl | C=CCC([O-])CCl | 361.8
hydroxy: C=CCC(O)CO | C=CCC([O-])CO | 362.0
formyl: C=CCC(O)CC=O | C=CCC([O-])CC=O | 362.9
trifluoromethyl: C=CCC(O)CC(F)(F)F | C=CCC([O-])CC(F)(F)F | 362.9
acetoxy: C=CCC(O)COC(C)=O | C=CCC([O-])COC(C)=O | 365.5
methylthio: C=CCC(O)CSC | C=CCC([O-])CSC | 365.6
ethynyl: C#CCC(O)CC=C | C#CCC([O-])CC=C | 366.4
aminomethyl: C=CCC(O)CCN | C=CCC([O-])CCN | 366.4
benzyl: C=CCC(O)CCc1ccccc1 | C=CCC([O-])CCc1ccccc1 | 366.8
methoxycarbonyl: C=CCC(O)CC(=O)OC | C=CCC([O-])CC(=O)OC | 367.3
amino: C=CCC(O)CN | C=CCC([O-])CN | 367.3
vinyl: C=CCC(O)CC=C | C=CCC([O-])CC=C | 369.2
ethyl: C=CCC(O)CCC | C=CCC([O-])CCC | 371.0
dimethylamino: C=CCC(O)CN(C)C | C=CCC([O-])CN(C)C | 371.1
methyl: C=CCC(O)CC | C=CCC([O-])CC | 371.5
H: C=CCC(C)O | C=CCC(C)[O-] | 373.1